## Isomers of C9H10FN3 (calculated, gas phase, 298.15 K, ±0.02 eV)

| isomer | relative enthalpy (eV) |
| --- | --- |
| CN(C)c1nc2ccc(F)cc2[nH]1 | 0.000 |
| N#C[C@@](N)(F)Cc1ccc(N)cc1 | 0.028 |
| CN(C)c1ccc2nc(F)[nH]c2c1 | 0.295 |
| N#CC(N)(N)Cc1ccc(F)cc1 | 0.301 |
| N#C[C@@](N)(CF)Cc1ccncc1 | 0.584 |
| CC(C)(F)C#Cn1nnc2c1CC2 | 5.065 |